**Conformers (calculated, gas phase, atoms numbered as in the SMILES, hydrogens last, ±0.4 kJ/mol)**

**c1cnc(OCN2CNCC[C@H]3CCCC[C@@H]32)cn1**

{"conformer": "1", "shape": "N3-C4-O5-C6 -1°; C4-O5-C6-N7 -179°; O5-C6-N7-C8 -74°; C11 on C12 equatorial; N7 on C17 equatorial", "delta_e_kj_per_mol": 0.00}
{"conformer": "2", "shape": "N3-C4-O5-C6 -5°; C4-O5-C6-N7 -105°; O5-C6-N7-C8 -64°; C11 on C12 equatorial; N7 on C17 equatorial", "delta_e_kj_per_mol": 2.02}
{"conformer": "3", "shape": "N3-C4-O5-C6 8°; C4-O5-C6-N7 88°; O5-C6-N7-C8 -89°; C11 on C12 equatorial; N7 on C17 equatorial", "delta_e_kj_per_mol": 3.32}

**c1cnc(Oc2nsc3c2CCNCNC3)nn1**

{"conformer": "1", "shape": "N3-C4-O5-C6 174°; C4-O5-C6-N7 -92°", "delta_e_kj_per_mol": 0.00}
{"conformer": "2", "shape": "N3-C4-O5-C6 -177°; C4-O5-C6-N7 97°", "delta_e_kj_per_mol": 0.82}
{"conformer": "3", "shape": "N3-C4-O5-C6 -1°; C4-O5-C6-N7 97°", "delta_e_kj_per_mol": 2.77}

**c1cnc(S[C@]23CC[C@H]2CNCO3)cn1**

{"conformer": "1", "shape": "N3-C4-S5-C6 -10°; C4-S5-C6-C7 62°; S5 on C6 axial; C7 on C6 axial; C8 on C9 axial", "delta_e_kj_per_mol": 0.00}
{"conformer": "2", "shape": "N3-C4-S5-C6 92°; C4-S5-C6-C7 -61°; S5 on C6 axial; C7 on C6 axial; C8 on C9 axial", "delta_e_kj_per_mol": 2.37}
{"conformer": "3", "shape": "N3-C4-S5-C6 2°; C4-S5-C6-C7 153°", "delta_e_kj_per_mol": 6.40}
{"conformer": "4", "shape": "N3-C4-S5-C6 -49°; C4-S5-C6-C7 165°", "delta_e_kj_per_mol": 6.72}

**c1cnc(S[C@]23CC[C@@H]2CNCO3)cn1**

{"conformer": "1", "shape": "N3-C4-S5-C6 103°; C4-S5-C6-C7 -69°; S5 on C6 axial; C7 on C6 equatorial; C8 on C9 equatorial", "delta_e_kj_per_mol": 0.00}
{"conformer": "2", "shape": "N3-C4-S5-C6 -83°; C4-S5-C6-C7 -130°; hydrogen bond N11-H···N3 2.25 Å", "delta_e_kj_per_mol": 3.46}
{"conformer": "3", "shape": "N3-C4-S5-C6 -86°; C4-S5-C6-C7 -85°; S5 on C6 axial; C7 on C6 equatorial; C8 on C9 equatorial", "delta_e_kj_per_mol": 3.67}
{"conformer": "4", "shape": "N3-C4-S5-C6 88°; C4-S5-C6-C7 43°", "delta_e_kj_per_mol": 14.32}